Computed reaction enthalpies from bond strengths (isolated molecules, 298.15 K, bond dissociation enthalpies in kJ/mol, ±2 kJ/mol):

CC(C)(CCN)S(C)(=O)=O + hydrogen ([H][H]) -> ethylamine (CCN) + CC(C)S(C)(=O)=O; broken C-C in CC(C)(CCN)S(C)(=O)=O 364.1, H-H in hydrogen ([H][H]) 435.4; formed C-H in ethylamine (CCN) 425.7, C-H in CC(C)S(C)(=O)=O 405.9; ΔH 799.5 - 831.6 = -32.1 kJ/mol

CC(C)(CCO)C(F)(F)F + hydrogen ([H][H]) -> methane (C) + CC(CCO)C(F)(F)F; broken C-C in CC(C)(CCO)C(F)(F)F 364.2, H-H in hydrogen ([H][H]) 435.4; formed C-H in methane (C) 438.0, C-H in CC(CCO)C(F)(F)F 413.7; ΔH 799.6 - 851.7 = -52.1 kJ/mol

CC(C)(CCO)C(N)=O + hydrogen ([H][H]) -> CC(C)CCO + formamide (NC=O); broken C-C in CC(C)(CCO)C(N)=O 358.7, H-H in hydrogen ([H][H]) 435.4; formed C-H in CC(C)CCO 404.4, C-H in formamide (NC=O) 392.6; ΔH 794.1 - 797.0 = -2.9 kJ/mol

CC(C)(CCO)C1CC1 + hydrogen ([H][H]) -> methane (C) + CC(CCO)C1CC1; broken C-C in CC(C)(CCO)C1CC1 351.7, H-H in hydrogen ([H][H]) 435.4; formed C-H in methane (C) 438.0, C-H in CC(CCO)C1CC1 399.7; ΔH 787.1 - 837.7 = -50.6 kJ/mol

CC(C)(CCc1ccccc1)Cc1ccccc1 + hydrogen peroxide (OO) -> phenol (Oc1ccccc1) + CC(C)(CO)CCc1ccccc1; broken C-C in CC(C)(CCc1ccccc1)Cc1ccccc1 432.2, O-O in hydrogen peroxide (OO) 209.5; formed C-O in phenol (Oc1ccccc1) 465.9, C-O in CC(C)(CO)CCc1ccccc1 398.2; ΔH 641.7 - 864.1 = -222.4 kJ/mol

CC(C)(CCc1ccccc1)[N+](=O)[O-] + ammonia (N) -> aniline (Nc1ccccc1) + CCC(C)(C)[N+](=O)[O-]; broken C-C in CC(C)(CCc1ccccc1)[N+](=O)[O-] 430.7, N-H in ammonia (N) 448.6; formed C-N in aniline (Nc1ccccc1) 434.9, C-H in CCC(C)(C)[N+](=O)[O-] 425.3; ΔH 879.3 - 860.2 = 19.1 kJ/mol